**Geometry and vibrations (computed, gas phase, Å, at the energy minimum)**

CO/N=C(\C(=O)OC)[C@]1(N(C)C)CC[C@H](NN)CC1, C12H24N4O3

Vibrational wavenumbers, cm⁻¹: 26, 43, 64, 72, 92, 99, 110, 113, 143, 157, 161, 177, 182, 196, 227, 234, 247, 266, 268, 289, 315, 344, 350, 359, 367, 374, 384, 424, 461, 474, 484, 532, 562, 593, 617, 716, 745, 795, 809, 846, 854, 875, 922, 934, 950, 959, 979, 1002, 1012, 1050, 1072, 1077, 1093, 1104, 1119, 1134, 1138, 1162, 1173, 1182, 1183, 1184, 1192, 1210, 1222, 1234, 1249, 1285, 1289, 1300, 1306, 1316, 1338, 1344, 1357, 1379, 1391, 1398, 1419, 1447, 1468, 1475, 1476, 1480, 1491, 1492, 1494, 1496, 1496, 1506, 1508, 1512, 1515, 1516, 1518, 1524, 1680, 1681, 1786, 2885, 2957, 2972, 3024, 3032, 3040, 3042, 3050, 3065, 3080, 3088, 3089, 3097, 3111, 3117, 3118, 3130, 3141, 3148, 3158, 3182, 3417, 3520, 3568
Zero-point energy: 10.210 eV
Entropy at 298.15 K (vibrations below 60 cm^-1 counted as 60): 622.8 J/(mol K)
Rotational constants (GHz): 0.500, 0.273, 0.230

43
CO/N=C(\C(=O)OC)[C@]1(N(C)C)CC[C@H](NN)CC1
H -4.16 2.76 -0.70
C 1.95 -2.15 -0.67
C -1.48 -0.65 -0.10
H -2.12 3.10 -2.51
H 1.10 -2.68 3.71
H -1.96 -1.25 -0.87
H 0.08 2.12 -1.26
H 1.37 0.16 -1.86
H -4.23 1.89 -2.08
C 0.04 -0.66 -0.37
H 3.22 2.83 0.78
N 1.33 1.15 0.62
C -0.22 -3.05 -1.03
O 1.90 1.61 1.81
H 1.69 3.60 1.27
C 0.74 0.03 0.79
C -0.40 1.38 -1.90
H 2.12 -2.04 -1.75
H 0.29 -4.00 -0.93
H -1.21 -3.16 -0.61
H -1.68 -1.12 0.87
C -1.88 1.33 -1.55
H -0.27 1.70 -2.94
H 2.84 -2.28 3.83
C 0.30 0.03 -1.72
C 2.46 2.89 1.56
N -2.42 2.68 -1.64
H -3.12 0.71 0.10
H -0.31 -2.84 -2.11
N 0.55 -2.05 -0.31
O 1.84 -1.21 2.45
N -3.85 2.73 -1.65
H 2.33 -3.12 -0.37
C 0.68 -0.65 2.13
H -2.39 0.66 -2.27
H 2.92 3.19 2.50
H 1.61 -1.18 4.51
H -1.58 1.41 0.57
O -0.31 -0.68 2.82
C 1.84 -1.88 3.71
H -0.05 -0.66 -2.49
H 2.53 -1.39 -0.16
C -2.06 0.75 -0.16

N[C@@H]1C[C@@H]2NCSC[C@@]2(CNc2cc(/C=N\O)c(CO)nn2)C1, C14H22N6O2S

Vibrational wavenumbers, cm⁻¹: 15, 18, 22, 35, 73, 90, 116, 127, 143, 145, 171, 174, 196, 234, 250, 264, 278, 294, 307, 318, 331, 353, 394, 396, 418, 436, 448, 454, 476, 481, 486, 531, 538, 555, 586, 591, 613, 666, 675, 686, 727, 744, 748, 754, 794, 828, 830, 840, 879, 889, 897, 904, 925, 927, 934, 952, 995, 997, 1024, 1038, 1060, 1079, 1095, 1110, 1116, 1124, 1140, 1144, 1151, 1159, 1189, 1197, 1202, 1240, 1251, 1260, 1266, 1280, 1295, 1302, 1307, 1312, 1320, 1328, 1345, 1353, 1366, 1380, 1385, 1399, 1406, 1423, 1430, 1457, 1469, 1474, 1491, 1494, 1499, 1507, 1512, 1522, 1544, 1589, 1653, 1681, 1686, 2974, 2994, 3010, 3026, 3031, 3040, 3042, 3052, 3070, 3093, 3100, 3109, 3127, 3169, 3195, 3242, 3477, 3543, 3567, 3607, 3670, 3834
Zero-point energy: 10.227 eV
Entropy at 298.15 K (vibrations below 60 cm^-1 counted as 60): 636.3 J/(mol K)
Rotational constants (GHz): 0.347, 0.156, 0.118

45
N[C@@H]1C[C@@H]2NCSC[C@@]2(CNc2cc(/C=N\O)c(CO)nn2)C1
H -1.46 -1.95 3.81
C -1.02 -1.13 3.23
H -2.30 -3.95 0.06
H 1.92 3.24 -4.23
N 0.93 1.45 0.09
C -0.06 1.39 -2.11
N 0.59 2.09 -5.09
H -1.89 0.21 -0.81
H -0.67 0.92 -5.75
O 4.16 3.35 -1.02
N -1.10 0.37 -0.21
H -3.16 -2.54 2.19
H 0.82 -2.08 3.83
C -1.33 0.25 1.22
H -0.48 0.71 1.70
N 1.97 2.11 -0.42
H -0.88 1.08 -2.73
N 1.26 -0.11 3.48
O -0.37 1.11 -4.86
C -1.55 -1.17 1.79
H -0.52 -1.80 -0.76
H 1.29 0.54 2.70
C 3.29 3.18 -2.10
N -0.77 -2.60 -0.19
C 0.52 -1.32 3.11
C -0.62 -2.26 1.21
C 1.18 2.49 -4.02
C -0.06 1.09 -0.73
C -2.10 -3.04 -0.49
H 2.22 -0.35 3.67
H -2.20 0.85 1.50
H 3.80 2.64 -2.90
H -0.89 -3.17 1.76
C 1.02 2.07 -2.62
H 3.00 4.16 -2.50
H 1.48 -2.64 1.62
C 0.76 -1.83 1.67
H 3.71 2.97 -0.25
S -3.46 -1.86 -0.09
H -3.69 -0.86 2.05
H -2.21 -3.25 -1.56
C -3.00 -1.61 1.65
C 2.04 2.43 -1.69
H -1.26 -0.20 3.75
H 1.12 -1.01 1.05

N[C@@H]1C[C@@H]2NCSC[C@]2(CNc2cc(/C=N/O)c(CO)nn2)C1, C14H22N6O2S

Vibrational wavenumbers, cm⁻¹: 13, 20, 31, 47, 63, 97, 100, 125, 137, 148, 159, 181, 194, 222, 266, 267, 282, 306, 323, 337, 340, 350, 362, 368, 382, 428, 431, 438, 456, 468, 485, 507, 524, 540, 584, 595, 628, 653, 667, 692, 695, 738, 752, 766, 781, 801, 824, 841, 849, 880, 881, 884, 936, 937, 963, 985, 990, 1014, 1020, 1029, 1042, 1061, 1089, 1105, 1116, 1121, 1144, 1150, 1162, 1191, 1201, 1207, 1234, 1238, 1246, 1260, 1264, 1269, 1280, 1290, 1298, 1299, 1305, 1320, 1333, 1342, 1358, 1366, 1386, 1416, 1421, 1429, 1431, 1469, 1471, 1478, 1482, 1491, 1502, 1504, 1506, 1511, 1537, 1587, 1647, 1659, 1678, 3015, 3026, 3033, 3038, 3039, 3042, 3049, 3058, 3066, 3086, 3101, 3106, 3108, 3119, 3132, 3212, 3489, 3534, 3578, 3579, 3689, 3835
Zero-point energy: 10.205 eV
Entropy at 298.15 K (vibrations below 60 cm^-1 counted as 60): 641.0 J/(mol K)
Rotational constants (GHz): 0.425, 0.130, 0.110

45
N[C@@H]1C[C@@H]2NCSC[C@]2(CNc2cc(/C=N/O)c(CO)nn2)C1
N 1.37 -0.10 2.61
H -1.95 1.15 -3.14
H 2.97 1.28 -3.61
H 1.94 2.14 -0.96
H 0.36 0.62 5.54
H 3.02 0.83 -1.36
H -4.63 -2.94 4.49
C 2.17 1.82 -3.10
O -0.44 0.40 6.03
N 1.74 -0.85 0.48
C -1.88 0.12 -2.80
H 2.54 -0.24 0.61
S -1.85 0.13 -0.97
H 2.63 3.55 -4.08
C 0.56 0.07 -3.07
N -3.03 -2.22 3.89
C -1.05 -1.44 2.80
H -0.68 -2.07 0.80
C 1.27 -0.99 -0.88
H 1.31 -0.64 -3.45
H 2.07 -1.46 -1.46
C 0.84 1.41 -3.73
H -2.18 -0.09 5.05
H -0.74 -1.50 -3.19
H 0.88 1.34 -4.82
H -1.28 -1.44 5.69
C 0.91 -0.81 1.58
C -0.50 -0.67 3.87
N 0.66 -0.06 3.74
H 1.82 3.79 -2.69
C -1.17 -0.47 5.21
H 0.43 -1.68 -0.89
O -4.19 -2.96 3.64
C 2.09 1.30 -1.64
C -2.32 -2.15 2.83
H -0.42 2.02 -1.26
H -0.04 1.14 0.20
H -2.65 -2.63 1.92
C -0.27 1.01 -0.86
N -0.74 -0.51 -3.41
H -2.78 -0.40 -3.09
C 0.89 0.32 -1.57
H 0.07 2.14 -3.47
C -0.31 -1.51 1.64
N 2.54 3.23 -3.13

N[C@@H]1C[C@H]2NCSC[C@@]2(CNc2cc(/C=N/O)c(CO)nn2)C1, C14H22N6O2S

Vibrational wavenumbers, cm⁻¹: 21, 28, 33, 45, 74, 94, 98, 112, 130, 135, 150, 154, 206, 241, 253, 268, 284, 290, 313, 336, 345, 356, 370, 377, 391, 411, 416, 426, 436, 458, 487, 490, 511, 577, 596, 607, 617, 653, 659, 680, 712, 751, 754, 767, 788, 812, 827, 844, 866, 887, 901, 905, 929, 950, 955, 975, 994, 1002, 1010, 1031, 1038, 1073, 1080, 1096, 1110, 1119, 1131, 1152, 1169, 1173, 1187, 1193, 1212, 1221, 1241, 1256, 1270, 1277, 1284, 1292, 1301, 1309, 1323, 1331, 1352, 1358, 1371, 1382, 1390, 1390, 1396, 1405, 1446, 1461, 1477, 1480, 1482, 1491, 1494, 1497, 1498, 1523, 1549, 1594, 1650, 1659, 1680, 2997, 3000, 3023, 3024, 3038, 3044, 3046, 3058, 3061, 3093, 3104, 3110, 3130, 3140, 3148, 3193, 3491, 3521, 3589, 3640, 3672, 3835
Zero-point energy: 10.204 eV
Entropy at 298.15 K (vibrations below 60 cm^-1 counted as 60): 644.8 J/(mol K)
Rotational constants (GHz): 0.408, 0.121, 0.097

45
N[C@@H]1C[C@H]2NCSC[C@@]2(CNc2cc(/C=N/O)c(CO)nn2)C1
C 3.09 2.02 -0.48
N -0.79 1.01 -0.01
H -1.42 1.72 0.33
H 5.06 2.45 0.23
C -2.48 -0.90 1.52
C -1.46 -3.71 -0.27
C -2.34 -2.48 -0.46
C -0.31 -1.94 0.81
N 1.34 0.52 -0.75
H -2.35 0.16 -1.06
O 2.74 6.26 1.50
H -0.75 -0.49 -1.44
O 5.17 1.14 -1.34
N -3.73 -2.74 -0.09
H 1.16 -1.98 -1.30
H 4.45 0.50 -1.47
C 2.80 4.26 0.59
H -0.42 -2.31 1.83
H -3.78 -3.18 0.82
N 2.03 5.12 1.15
H 0.62 -3.86 0.37
H 0.24 3.33 0.76
H 2.07 6.81 1.90
C -0.06 -3.14 -0.11
H -1.75 -4.23 0.66
H 4.70 3.13 -1.35
C 0.94 2.65 0.29
H -1.98 -0.10 2.08
C 0.51 1.38 -0.17
C 4.57 2.25 -0.72
H -1.55 -4.42 -1.09
H -4.50 -1.15 -1.16
C -1.39 -0.15 -0.64
C 2.25 2.98 0.14
H 0.78 -3.44 -1.96
H -5.59 -1.84 0.06
N 0.42 -2.67 -1.41
S -4.10 -0.24 1.06
H 3.85 4.49 0.44
C -1.63 -1.32 0.32
H -2.35 -2.21 -1.52
N 2.63 0.86 -0.90
C -4.56 -1.58 -0.15
H 0.51 -1.23 0.80
H -2.61 -1.74 2.20

COC(=O)OB(O)n1ccc(CF)n1, C6H8BFN2O4

Vibrational wavenumbers, cm⁻¹: 33, 47, 60, 77, 84, 126, 151, 180, 199, 209, 290, 316, 342, 373, 437, 530, 612, 661, 682, 712, 752, 758, 762, 794, 824, 900, 942, 973, 986, 1027, 1042, 1066, 1079, 1137, 1189, 1191, 1233, 1256, 1265, 1325, 1352, 1402, 1442, 1444, 1490, 1492, 1501, 1508, 1509, 1514, 1600, 1774, 3069, 3074, 3136, 3160, 3193, 3266, 3283, 3684
Zero-point energy: 4.371 eV
Entropy at 298.15 K (vibrations below 60 cm^-1 counted as 60): 492.4 J/(mol K)
Rotational constants (GHz): 1.559, 0.296, 0.253

22
COC(=O)OB(O)n1ccc(CF)n1
H -1.29 -2.92 4.25
O 0.05 -0.88 0.87
O -0.62 -1.95 2.62
F -2.37 3.21 -2.94
H -1.35 4.23 -1.56
C -0.64 2.21 -1.69
O 2.00 -1.26 -0.53
H 0.71 2.72 -3.42
C -1.73 3.22 -1.71
H -2.46 2.98 -0.94
O 1.24 -2.67 1.60
B 0.88 -0.59 -0.20
C -0.46 -3.02 3.57
H -0.48 -3.98 3.07
H 2.13 -1.99 0.09
N 0.50 0.54 -1.01
C 0.47 2.10 -2.57
C 0.31 -1.91 1.69
N -0.62 1.28 -0.76
C 1.17 1.03 -2.10
H 2.08 0.55 -2.44
H 0.49 -2.90 4.10

BrC(Br)CCC1CC1, C6H10Br2

Vibrational wavenumbers, cm⁻¹: 48, 74, 89, 166, 172, 245, 261, 337, 379, 483, 574, 705, 770, 807, 823, 853, 935, 946, 969, 1046, 1063, 1083, 1106, 1126, 1142, 1190, 1206, 1222, 1228, 1266, 1315, 1350, 1384, 1433, 1474, 1479, 1492, 1520, 3036, 3040, 3080, 3097, 3140, 3144, 3148, 3170, 3228, 3241
Zero-point energy: 4.035 eV
Entropy at 298.15 K (vibrations below 60 cm^-1 counted as 60): 417.7 J/(mol K)
Rotational constants (GHz): 1.256, 0.544, 0.426

18
BrC(Br)CCC1CC1
H -1.18 2.06 1.14
H 0.66 1.97 -0.45
C 0.54 -1.46 -0.88
C -1.43 -0.03 1.45
H -0.90 -0.97 1.38
H 1.01 -0.13 -2.59
C -0.57 1.16 1.09
H 0.19 1.25 1.87
H -0.65 0.97 -1.06
C 0.11 1.04 -0.27
Br -2.95 -0.21 0.26
H 1.81 -0.17 0.39
H -0.50 -1.51 -1.17
Br -2.04 0.10 3.28
H 0.94 -2.36 -0.44
C 1.45 -0.62 -1.74
C 1.04 -0.13 -0.38
H 2.47 -0.96 -1.87